A distorted molecule: computed positions (Å), displacements from the relaxed shape (Å), forces (meV/Å, ±9) and work on the way back, half of force times distance (meV); atoms in the order of the SMILES, hydrogens last

CSNC(=O)NCC(C)=O:

Positions:
C1 1.620 2.351 1.949
S2 2.521 0.848 1.513
N3 2.457 0.833 -0.139
C4 1.450 0.356 -0.946
O5 1.488 0.473 -2.149
N6 0.439 -0.183 -0.254
C7 -0.654 -0.775 -0.968
C8 -1.669 -1.321 -0.036
C9 -2.913 -1.943 -0.683
O10 -1.512 -1.290 1.165
H11 2.112 3.200 1.504
H12 1.539 2.404 3.030
H13 0.595 2.249 1.528
H14 3.200 1.304 -0.644
H15 0.471 -0.366 0.740
H16 -0.316 -1.645 -1.647
H17 -1.154 -0.093 -1.631
H18 -2.673 -2.700 -1.352
H19 -3.438 -1.166 -1.188
H20 -3.570 -2.410 0.137

Displacements:
C1 0.006 0.014 0.011
S2 -0.020 0.001 -0.018
N3 -0.028 0.001 0.002
C4 0.004 0.004 -0.018
O5 0.002 0.016 -0.007
N6 0.026 0.027 0.005
C7 0.011 0.032 0.019
C8 0.026 0.034 -0.011
C9 0.012 0.011 -0.038
O10 0.009 0.018 -0.007
H11 -0.001 -0.021 -0.043
H12 -0.047 0.016 0.005
H13 -0.004 -0.022 -0.027
H14 -0.006 0.010 0.025
H15 0.012 0.006 0.005
H16 0.007 -0.022 -0.015
H17 -0.013 -0.012 0.019
H18 -0.027 0.027 0.009
H19 0.034 0.021 0.006
H20 -0.011 -0.036 0.009

Forces:
C1 -1127 -585 -819
S2 164 -238 827
N3 1223 708 -492
C4 87 322 636
O5 5 -70 -639
N6 -1346 -683 -127
C7 929 -1418 -981
C8 -856 -854 377
C9 -564 352 3263
O10 -2 58 -19
H11 130 372 149
H12 219 73 60
H13 628 226 329
H14 -306 -214 75
H15 179 118 -126
H16 -377 1167 902
H17 -44 547 -385
H18 617 -1281 -1389
H19 -559 472 -429
H20 1001 928 -1213

Work:
C1 12
S2 9
N3 17
C4 5
O5 -2
N6 27
C7 27
C8 28
C9 63
O10 -1
H11 7
H12 4
H13 8
H14 -1
H15 -1
H16 21
H17 7
H18 32
H19 6
H20 28

Sum of the work: 297 meV. Energy above the relaxed shape: 301 meV